# Computed conformers (gas phase, atoms numbered as in the SMILES, hydrogens last, from a machine-learned potential, ±0.4 kJ/mol)

## OB(O)C=C=CC1CC1

| conformer | shape | ΔE (kJ/mol) |
| --- | --- | --- |
| 1 | H10-O1-B2-O3 0°; O1-B2-O3-H11 -180°; O1-B2-C4-C5 179°; C5-C6-C7-C8 144° | 0.00 |
| 2 | H10-O1-B2-O3 -179°; O1-B2-O3-H11 -180°; O1-B2-C4-C5 2°; C5-C6-C7-C8 -16° | 10.27 |
| 3 | H10-O1-B2-O3 0°; O1-B2-O3-H11 -1°; O1-B2-C4-C5 177°; C5-C6-C7-C8 -14° | 19.18 |
| 4 | H10-O1-B2-O3 0°; O1-B2-O3-H11 0°; O1-B2-C4-C5 -1°; C5-C6-C7-C8 -144° | 20.49 |
| 5 | H10-O1-B2-O3 0°; O1-B2-O3-H11 0°; O1-B2-C4-C5 -1°; C5-C6-C7-C8 84° | 20.99 |

## OB(O)C=C=CC1CCC1

| conformer | shape | ΔE (kJ/mol) |
| --- | --- | --- |
| 1 | H11-O1-B2-O3 0°; O1-B2-O3-H12 -180°; O1-B2-C4-C5 -180°; C5-C6-C7-C8 -128° | 0.00 |
| 2 | H11-O1-B2-O3 0°; O1-B2-O3-H12 179°; O1-B2-C4-C5 176°; C5-C6-C7-C8 12° | 2.76 |
| 3 | H11-O1-B2-O3 -180°; O1-B2-O3-H12 -179°; O1-B2-C4-C5 -180°; C5-C6-C7-C8 -2° | 9.47 |
| 4 | H11-O1-B2-O3 1°; O1-B2-O3-H12 0°; O1-B2-C4-C5 2°; C5-C6-C7-C8 106° | 20.68 |

## OB(O)C=C=C[C@@H]1CO1

| conformer | shape | ΔE (kJ/mol) |
| --- | --- | --- |
| 1 | H10-O1-B2-O3 -180°; O1-B2-O3-H11 0°; O1-B2-C4-C5 0°; C5-C6-C7-C8 -156° | 0.00 |
| 2 | H10-O1-B2-O3 175°; O1-B2-O3-H11 177°; O1-B2-C4-C5 -26°; C5-C6-C7-C8 14°; hydrogen bond O1-H···O9 2.15 Å | 12.08 |
| 3 | H10-O1-B2-O3 178°; O1-B2-O3-H11 180°; O1-B2-C4-C5 -3°; C5-C6-C7-C8 63° | 16.82 |
| 4 | H10-O1-B2-O3 179°; O1-B2-O3-H11 179°; O1-B2-C4-C5 176°; C5-C6-C7-C8 26° | 18.66 |
| 5 | H10-O1-B2-O3 0°; O1-B2-O3-H11 0°; O1-B2-C4-C5 -3°; C5-C6-C7-C8 -152° | 18.92 |